Distorted molecules, calculated positions (Å), displacements from the relaxed shape (Å), forces (eV/Å, ±0.009) and work on the way back, half of force times distance (eV). Atoms in the order of the SMILES, hydrogens last

FC(F)C1C=CC=C1:

14
positions, displacements, forces, work
F -0.391 1.780 1.978 0.019 -0.011 0.014 -0.136 -0.574 -0.553 0.002
C -1.005 1.144 0.856 -0.058 0.016 -0.049 4.827 -0.701 2.530 0.208
F -1.699 2.055 0.338 0.070 0.049 0.068 -2.485 2.504 -2.296 0.104
C 0.147 0.620 -0.039 0.002 -0.052 -0.008 0.928 3.977 2.590 0.113
C -0.378 -0.051 -1.116 0.032 0.043 0.084 -3.768 -4.371 -6.632 0.433
C 0.075 -1.363 -1.177 -0.046 -0.033 0.033 1.160 1.459 0.631 0.040
C 1.082 -1.486 -0.072 0.041 -0.015 0.005 -1.292 -2.444 -2.012 0.013
C 1.024 -0.418 0.649 -0.041 -0.097 0.028 0.445 4.104 1.424 0.188
H -1.559 0.382 1.297 -0.004 0.073 0.009 -1.284 -1.491 0.420 0.050
H 0.665 1.623 -0.428 -0.017 0.054 -0.073 -0.516 -2.070 1.134 0.093
H -1.207 0.276 -1.925 -0.083 -0.039 -0.031 2.131 -0.266 2.262 0.118
H -0.032 -2.178 -1.888 0.054 -0.074 0.045 -0.530 0.538 -0.035 0.035
H 1.644 -2.379 0.091 0.038 -0.017 -0.058 0.303 -0.284 0.222 -0.002
H 1.589 -0.082 1.496 -0.050 0.027 -0.012 0.218 -0.377 0.314 0.012

Sum of the work: 1.408 eV. Energy above the relaxed shape: 1.397 eV

COC(=O)C=C=CCCC(C)=O:

24
positions, displacements, forces, work
C 1.170 2.698 1.273 0.057 0.033 0.101 -2.396 1.073 -8.870 0.499
O 0.941 1.597 0.172 -0.090 -0.051 0.001 2.490 1.429 1.257 0.148
C 2.081 0.852 0.102 -0.014 0.013 -0.001 1.437 0.282 3.454 0.010
O 3.077 0.981 0.903 0.006 0.037 0.097 -3.419 -0.337 -3.358 0.179
C 1.850 -0.249 -0.836 -0.076 -0.019 0.070 2.701 -0.630 0.378 0.083
C 0.749 -0.353 -1.485 -0.093 -0.001 0.152 -1.029 1.192 -3.608 0.227
C -0.236 -0.391 -2.361 0.033 0.062 -0.047 0.213 -3.429 7.629 0.282
C -1.365 -1.207 -1.746 0.122 -0.012 0.083 -4.616 2.966 -2.757 0.414
C -1.357 -1.640 -0.346 0.015 0.011 0.040 2.425 0.373 0.266 -0.026
C -1.449 -0.425 0.670 0.006 0.071 0.069 2.085 -7.745 -1.870 0.333
C -0.792 -0.755 1.857 -0.020 -0.057 -0.069 1.966 8.477 2.720 0.355
O -1.944 0.572 0.473 0.123 0.058 0.134 -3.561 6.503 -1.949 0.161
H 0.273 3.169 1.156 0.115 -0.005 0.017 -2.489 1.204 0.499 0.142
H 1.290 2.143 1.993 0.009 -0.078 -0.157 1.524 -4.644 8.044 0.443
H 1.891 3.340 0.949 -0.036 -0.010 0.000 2.394 1.210 -0.442 0.049
H 2.666 -0.953 -1.085 -0.086 -0.028 -0.100 -0.432 0.466 0.620 0.019
H -0.409 -0.025 -3.248 -0.080 -0.068 0.028 -0.124 2.197 -4.432 0.132
H -1.622 -1.979 -2.453 0.045 0.072 0.029 0.000 -0.678 -0.074 0.025
H -2.460 -0.470 -1.870 -0.114 0.061 0.052 3.031 -1.788 0.354 0.218
H -0.373 -2.184 -0.178 0.079 0.028 0.038 -0.982 0.631 0.248 0.025
H -2.096 -2.390 -0.217 0.102 -0.066 -0.079 -0.987 -0.402 0.502 0.057
H -0.945 -1.543 2.356 0.155 0.091 -0.024 -2.194 -6.211 3.330 0.493
H 0.263 -0.770 1.809 -0.042 0.008 0.042 1.377 0.305 -0.826 0.045
H -1.016 0.217 2.556 -0.030 0.083 -0.032 0.583 -2.442 -1.115 0.092

Sum of the work: 4.407 eV. Energy above the relaxed shape: 4.537 eV